## Acidities (computed, gas phase, 298.15 K, ±0.5 kcal/mol)

### OC1CCC(Cc2ccccc2)CC1

ion formed,atom,deprotonation enthalpy (kcal/mol)
[O-]C1CCC(Cc2ccccc2)CC1,O,372.5

### OC1CCC(c2cccs2)CC1

ion formed,atom,deprotonation enthalpy (kcal/mol)
[O-]C1CCC(c2cccs2)CC1,O,370.5

### cyclohexanol, OC1CCCCC1

ion formed,atom,deprotonation enthalpy (kcal/mol)
[O-]C1CCCCC1,O,375.1

### OCC1CCC(Br)CC1

ion formed,atom,deprotonation enthalpy (kcal/mol)
[O-]CC1CCC(Br)CC1,O,368.7

### OCC1CCC(C2CC2)CC1

ion formed,atom,deprotonation enthalpy (kcal/mol)
[O-]CC1CCC(C2CC2)CC1,O,374.8

### OCC1CCC(Cl)CC1

ion formed,atom,deprotonation enthalpy (kcal/mol)
[O-]CC1CCC(Cl)CC1,O,369.0